Vibrations (computed, isolated molecules, harmonic)

**FCc1nc(O[C@]23C[C@H]4CCCC[C@H]4O[C@H]2CCS3)ccc1Br, C17H21BrFNO2S**

Vibrational wavenumbers, cm⁻¹: 20, 33, 46, 58, 69, 88, 100, 132, 139, 147, 174, 206, 223, 228, 246, 279, 316, 324, 328, 347, 365, 377, 380, 423, 448, 458, 468, 472, 524, 547, 573, 611, 624, 668, 678, 694, 715, 719, 748, 790, 801, 824, 842, 869, 873, 895, 918, 927, 929, 951, 970, 983, 989, 1011, 1017, 1030, 1043, 1057, 1061, 1068, 1073, 1080, 1099, 1120, 1129, 1149, 1151, 1164, 1175, 1195, 1215, 1219, 1230, 1249, 1259, 1278, 1290, 1298, 1301, 1312, 1331, 1343, 1354, 1358, 1362, 1368, 1378, 1382, 1388, 1392, 1399, 1416, 1422, 1450, 1473, 1481, 1485, 1490, 1494, 1497, 1501, 1507, 1511, 1616, 1627, 2977, 3013, 3020, 3024, 3029, 3035, 3040, 3063, 3067, 3071, 3077, 3080, 3081, 3084, 3092, 3116, 3133, 3137, 3140, 3206, 3222
Zero-point energy: 948.4 kJ/mol
Entropy at 298.15 K (vibrations below 60 cm^-1 counted as 60): 624.6 J/(mol K)
Rotational constants (GHz): 0.384, 0.096, 0.089

**FCc1nc(O[C@]23C[C@H]4CCCC[C@@H]4O[C@@H]2CCS3)ccc1Br, C17H21BrFNO2S**

Vibrational wavenumbers, cm⁻¹: 18, 31, 54, 61, 73, 87, 96, 129, 139, 157, 183, 206, 228, 236, 251, 279, 307, 324, 332, 342, 360, 375, 380, 426, 447, 464, 472, 506, 509, 540, 571, 577, 581, 609, 675, 688, 696, 735, 778, 790, 821, 844, 847, 858, 869, 876, 914, 933, 945, 966, 982, 984, 989, 998, 1033, 1039, 1056, 1059, 1069, 1074, 1085, 1093, 1116, 1120, 1129, 1149, 1159, 1167, 1192, 1210, 1217, 1218, 1241, 1251, 1259, 1282, 1286, 1292, 1302, 1307, 1320, 1334, 1346, 1357, 1361, 1374, 1377, 1383, 1389, 1392, 1394, 1412, 1432, 1448, 1480, 1488, 1492, 1493, 1496, 1499, 1506, 1508, 1509, 1614, 1628, 2930, 2962, 3009, 3021, 3024, 3027, 3038, 3048, 3069, 3072, 3073, 3077, 3079, 3084, 3094, 3125, 3128, 3139, 3141, 3206, 3222
Zero-point energy: 948.3 kJ/mol
Entropy at 298.15 K (vibrations below 60 cm^-1 counted as 60): 624.1 J/(mol K)
Rotational constants (GHz): 0.326, 0.105, 0.092